Geometry, calculated (isolated molecules, Å, at the energy minimum)

ON[C@H]1N[C@H]2CC[C@@H]12, C5H10N2O

18
ON[C@H]1N[C@H]2CC[C@@H]12 C5H10N2O
O 0.639 2.932 0.808
N 0.406 1.968 -0.240
H -0.607 1.948 -0.303
C 0.101 -1.268 0.624
C 0.826 0.690 0.262
C 0.617 -0.523 -0.646
N -0.016 0.050 1.299
H -1.198 -2.692 -0.416
C -1.195 -1.650 -0.097
H 1.872 0.790 0.558
C -0.802 -0.694 -1.256
H -1.387 0.221 -1.307
H -0.804 -1.151 -2.242
H 1.188 3.583 0.369
H 0.348 0.096 2.240
H 0.672 -2.026 1.156
H -2.111 -1.427 0.445
H 1.453 -0.847 -1.254

Rotational constants (GHz): 4.735, 1.439, 1.301

ON[C@H]1N[C@@H]2CC[C@H]12, C5H10N2O

18
ON[C@H]1N[C@@H]2CC[C@H]12 C5H10N2O
H -0.566 -1.704 0.561
C -1.375 -0.409 -1.140
H 0.218 1.026 2.847
H 0.029 -0.318 -2.870
H -1.783 -1.295 -1.621
N -0.047 0.171 2.364
O 1.038 -0.730 2.558
C -0.465 -0.753 0.051
H 1.294 1.624 -0.074
H -2.193 0.280 -0.930
N 1.115 0.684 0.256
H 1.716 -0.404 1.942
H -0.146 1.239 -2.051
H -0.904 1.267 0.873
C -0.151 0.159 -1.909
H 1.609 -0.974 -1.046
C -0.175 0.455 0.958
C 0.786 -0.319 -0.772

Rotational constants (GHz): 4.739, 1.529, 1.396

CN(c1nn[nH]n1)[C@]1(S(C)(=O)=O)CCS[C@H](C=O)[C@@H](O[C@@H]2CS2)C1, C12H19N5O4S3

43
CN(c1nn[nH]n1)[C@]1(S(C)(=O)=O)CCS[C@H](C=O)[C@@H](O[C@@H]2CS2)C1 C12H19N5O4S3
H -3.702 3.183 2.745
H 3.128 0.284 0.989
C 0.177 -1.032 0.159
H -2.296 -2.243 -0.170
S -2.556 4.294 0.851
O -0.620 -3.418 1.093
H 1.652 0.214 1.936
C -0.541 -1.443 -1.146
C -2.799 3.751 2.573
O 1.083 -2.163 2.393
H 1.981 -4.314 0.766
H -0.224 1.777 0.495
C 2.161 -0.417 -1.232
C 2.058 0.477 0.968
O -1.925 1.700 1.666
C -2.046 -1.640 -1.039
C -1.034 1.536 -1.906
H -1.652 -0.802 1.260
H -1.558 1.426 -2.871
N 2.022 -1.344 -2.219
C -1.893 1.215 -0.699
C -0.737 -0.233 1.098
H -2.545 4.484 3.324
H -0.314 -0.712 -1.918
H 4.313 0.429 -3.175
H 1.913 1.538 0.760
H -0.685 3.301 2.119
N 1.445 -0.354 -0.068
N 3.563 -0.005 -2.666
H 2.741 -2.768 0.290
N 3.146 0.447 -1.489
H -2.569 2.076 -0.622
N 2.922 -1.046 -3.127
H -2.376 -2.180 -1.924
H -0.115 -2.371 -1.517
C -1.116 1.157 0.618
C -1.713 3.034 1.899
H -0.271 -0.131 2.074
S 0.541 -2.571 1.125
S -3.064 -0.121 -1.007
O 0.111 1.914 -1.847
H 1.552 -3.552 -0.795
C 1.843 -3.374 0.235

Rotational constants (GHz): 0.286, 0.152, 0.133

CN(c1nn[nH]n1)[C@]1(S(C)(=O)=O)CCS[C@@H](C=O)[C@H](O[C@H]2CS2)C1, C12H19N5O4S3

43
CN(c1nn[nH]n1)[C@]1(S(C)(=O)=O)CCS[C@@H](C=O)[C@H](O[C@H]2CS2)C1 C12H19N5O4S3
H 2.886 -0.868 -2.010
S -0.720 -1.392 -1.433
C 0.824 0.568 -0.507
H -2.353 -2.884 -2.006
H -0.014 -1.261 1.331
N -3.553 2.265 -0.197
O 3.193 0.183 -0.225
H 2.876 1.179 1.786
C -2.836 1.142 -0.086
C -1.264 2.036 -1.648
H -3.077 -1.315 -1.547
O 0.233 -2.382 -1.002
C 1.910 -0.055 0.360
H -1.622 1.177 2.236
C 1.992 0.534 1.791
H 5.368 -1.137 -2.344
H -1.738 -1.039 1.250
C -0.789 -0.515 1.169
N -1.595 1.024 -0.646
N -3.512 0.171 0.589
N -4.663 1.909 0.441
H 1.777 -1.139 0.408
C 4.997 -0.949 -1.348
C 3.553 -0.768 -1.160
H -5.447 2.529 0.546
H 5.635 -0.363 -0.702
S 0.665 1.631 2.301
H -2.168 2.288 -2.195
N -4.668 0.694 0.922
O 1.659 -0.835 3.757
H -2.505 -2.444 -0.280
O -0.605 -0.845 -2.759
H -0.797 -0.015 3.241
H 3.119 -1.248 2.433
H -0.547 1.627 -2.349
C -0.610 0.030 -0.254
C 2.282 -0.601 2.753
H 0.823 1.641 -0.338
S 4.177 -2.365 -0.544
C -0.759 0.515 2.291
H 1.091 0.399 -1.551
H -0.875 2.946 -1.191
C -2.343 -2.069 -1.285

Rotational constants (GHz): 0.324, 0.148, 0.123